Geometry of CSC(=S)CCC(=O)O, C5H8O2S2, calculated (isolated molecules, Å, at the energy minimum):

17
C5H8O2S2
H 3.62 0.29 1.50
O 3.38 0.07 0.59
H -0.11 0.53 -2.20
O 1.49 1.08 1.28
C -0.76 -0.29 -0.37
S -0.53 -1.90 -0.23
S -2.09 0.58 0.29
H -3.40 -1.42 0.29
C 1.63 0.27 -0.99
H 2.24 0.87 -1.66
H -2.52 -1.20 1.81
C -3.09 -0.70 1.04
H -3.95 -0.20 1.47
C 2.12 0.53 0.41
C 0.17 0.62 -1.15
H 1.82 -0.78 -1.23
H -0.01 1.65 -0.84

Rotational constants (GHz): 2.029, 0.691, 0.627